# Isomers, calculated (isolated molecules, 298.15 K)

## C12H14O3S (±0.3 kcal/mol)

isomer: relative enthalpy (kcal/mol)
CS(=O)(=O)C/C=C/C(=O)Cc1ccccc1: 0.0
CS(=O)(=O)C/C=C\C(=O)Cc1ccccc1: 1.4

## C6H8O4 (±0.5 kcal/mol)

CC(=O)C/C(O)=C/C(=O)O: 0.0
O=C(O)CCC(=O)/C=C\O: 1.9
O=C/C=C(\O)CCC(=O)O: 3.6
O=C(O)/C=C/C(=O)CCO: 16.6
COC(=O)C/C(O)=C/C=O: 16.6
COC(=O)/C=C(\O)CC=O: 17.2
COC(=O)/C=C/C(=O)OC: 17.9
O=C(O)CC(=O)/C=C/CO: 18.5
CC(=O)/C=C/C(=O)OCO: 19.7
CO/C=C/C(=O)CC(=O)O: 21.4
CC(=O)O/C=C/C(=O)CO: 22.9
CC(=O)O/C=C(\O)CC=O: 25.9

## C10H8FNO2 (±0.6 kcal/mol)

O=[N+]([O-])c1ccc(C#CCCF)cc1: 0.0
O=[N+]([O-])c1ccc(C=C=CCF)cc1: 0.4

## C10H16O (±0.2 kcal/mol)

C=CC[C@H]1C=CCC[C@@H]1OC: 0.0
C=CC[C@H]1C=CCC[C@H]1OC: 0.6

## C5H11O2PS (±0.19 kcal/mol)

CP(C)/C=C/S(C)(=O)=O: 0.0
CP(C)/C=C\S(C)(=O)=O: 2.5

## C10H13F3N4S (±0.8 kcal/mol)

FC(F)(F)[C@H]1CSCN[C@@H]1NCc1ncccn1: 0.0
FC(F)(F)[C@H]1CCCCN[C@H]1Sc1ccnnn1: 38.9

## C13H15F3N4O3 (±0.3 kcal/mol)

CN(C)/C(=C/C(N)=O)ON(C#CCO)c1cc[nH]c1C(F)(F)F: 0.0
CN(C)/C(=C\C(N)=O)ON(C#CCO)c1cc[nH]c1C(F)(F)F: 1.7

## C15H14O2S (±0.3 kcal/mol)

Cc1ccc(C(=O)/C=C/[C@H](O)c2cccs2)cc1: 0.0
Cc1ccc(C(=O)/C=C\[C@H](O)c2cccs2)cc1: 0.4